Computed torsional energies (gas phase, the rest relaxed at each angle, atoms numbered as in the SMILES, hydrogens last, ±0.1 kcal/mol)

O=[N+]([O-])CC#Cc1ccc(Cl)cc1

| O1-N2-C4-C5 angle (degrees) | energy (kcal/mol) |
| --- | --- |
| 0 | 0.0 |
| 60 | 0.4 |
| 120 | 0.4 |
| 180 | 0.0 |
| 240 | 0.4 |
| 300 | 0.4 |

O=C1C=CC[C@@H](c2ccncc2)C1

| C5-C6-C7-C8 angle (degrees) | energy (kcal/mol) |
| --- | --- |
| 0 | 0.9 |
| 60 | 0.0 |
| 120 | 0.6 |
| 180 | 0.9 |
| 240 | 0.0 |
| 300 | 0.6 |

C/C(Cl)=N/O

| C2-N4-O5-H9 angle (degrees) | energy (kcal/mol) |
| --- | --- |
| 0 | 1.4 |
| 60 | 6.1 |
| 120 | 4.8 |
| 180 | 0.0 |
| 240 | 4.8 |
| 300 | 6.1 |

C#C[C@H]1CC[C@@H](N)CC1

| C5-C6-N7-H17 angle (degrees) | energy (kcal/mol) |
| --- | --- |
| 0 | 2.5 |
| 60 | 0.0 |
| 120 | 2.5 |
| 180 | 0.4 |
| 240 | 2.0 |
| 300 | 0.0 |